## Calculated electron affinities of radicals (isolated molecules, 298.15 K, ±2 kJ/mol)

| radical | anion | electron affinity (kJ/mol) |
| --- | --- | --- |
| C=Cc1ccnc(C[NH])n1 | C=Cc1ccnc(C[NH-])n1 | 100.5 |